Deprotonation enthalpies, calculated (gas phase, 298.15 K, from a machine-learned potential, ±0.5 kcal/mol):

**O=C1CC(Br)C(=O)O1**

| ion formed | atom | deprotonation enthalpy (kcal/mol) |
| --- | --- | --- |
| O=C1C[C-](Br)C(=O)O1 | C | 340.0 |

**O=C1CC(c2ccc([N+](=O)[O-])cc2)CO1**

| ion formed | atom | deprotonation enthalpy (kcal/mol) |
| --- | --- | --- |
| O=C1[CH-]C(c2ccc([N+](=O)[O-])cc2)CO1 | C | 353.5 |

**C[Si](C)(C)OC=CC(N)=O**

| ion formed | atom | deprotonation enthalpy (kcal/mol) |
| --- | --- | --- |
| C[Si](C)(C)OC=CC([NH-])=O | N | 358.9 |

**CN(C)CCc1cccc(CO)c1**

| ion formed | atom | deprotonation enthalpy (kcal/mol) |
| --- | --- | --- |
| CN(C)CCc1cccc(C[O-])c1 | O | 368.6 |

**FC(F)(F)CC=CCS**

| ion formed | atom | deprotonation enthalpy (kcal/mol) |
| --- | --- | --- |
| FC(F)(F)CC=CC[S-] | S | 347.2 |